Conformers of O=S(=O)(C[C@]12CCC[C@@H]1CCC2)c1ccccn1, calculated (isolated molecules, atoms numbered as in the SMILES, hydrogens last, ±0.4 kJ/mol)

| conformer | shape | energy above the lowest (kJ/mol) |
| --- | --- | --- |
| 1 | O1-S2-C4-C5 29°; S2-C4-C5-C6 -77°; O1-S2-C13-C14 21° | 0.0 |
| 2 | O1-S2-C4-C5 49°; S2-C4-C5-C6 -84°; O1-S2-C13-C14 -114° | 1.6 |